Reaction enthalpies from bond strengths, computed (isolated molecules, 298.15 K, bond dissociation enthalpies in kcal/mol, ±0.6 kcal/mol):

CSC(N)C(=O)NCF + hydrogen, [H][H] -> CSCN + O=CNCF; broken C-C in CSC(N)C(=O)NCF 79.1, H-H in hydrogen, [H][H] 104.1; formed C-H in CSCN 90.0, C-H in O=CNCF 94.5; ΔH 183.2 - 184.5 = -1.3 kcal/mol

COC(=O)c1ccnc(OC(C)=O)c1 + methane, C -> COC(=O)c1ccnc(C)c1 + acetic acid, CC(=O)O; broken C-O in COC(=O)c1ccnc(OC(C)=O)c1 98.5, C-H in methane, C 104.7; formed C-C in COC(=O)c1ccnc(C)c1 100.5, O-H in acetic acid, CC(=O)O 109.3; ΔH 203.2 - 209.8 = -6.6 kcal/mol

OC(CF)CCc1ccccc1 + chlorine, ClCl -> OC(CF)CCc1ccccc1Cl + hydrogen chloride, Cl; broken C-H in OC(CF)CCc1ccccc1 112.3, Cl-Cl in chlorine, ClCl 57.8; formed C-Cl in OC(CF)CCc1ccccc1Cl 96.7, H-Cl in hydrogen chloride, Cl 103.0; ΔH 170.1 - 199.7 = -29.6 kcal/mol